Calculated vibrations (gas phase, harmonic)

CN([C@@H]1CNC[C@@H]1S(N)(=O)=O)[C@]12CCCC[C@H]1CCCCS2, C15H29N3O2S2

Vibrational wavenumbers, cm⁻¹: 37, 49, 58, 81, 96, 120, 126, 141, 154, 186, 193, 200, 209, 226, 248, 261, 277, 285, 295, 313, 317, 338, 343, 360, 394, 404, 430, 435, 465, 470, 490, 500, 510, 536, 563, 611, 618, 654, 679, 685, 700, 728, 797, 805, 823, 838, 853, 855, 879, 882, 898, 906, 917, 931, 945, 969, 979, 984, 1008, 1020, 1036, 1046, 1050, 1053, 1077, 1090, 1092, 1095, 1123, 1129, 1130, 1146, 1154, 1175, 1178, 1186, 1191, 1207, 1217, 1228, 1256, 1270, 1280, 1284, 1288, 1302, 1311, 1320, 1324, 1331, 1342, 1350, 1357, 1369, 1375, 1382, 1388, 1396, 1398, 1401, 1407, 1412, 1431, 1466, 1467, 1474, 1476, 1483, 1489, 1495, 1496, 1498, 1500, 1507, 1510, 1523, 1533, 1593, 2977, 3011, 3019, 3022, 3032, 3038, 3041, 3052, 3053, 3062, 3069, 3070, 3072, 3075, 3076, 3080, 3088, 3089, 3090, 3096, 3108, 3119, 3120, 3132, 3142, 3165, 3509, 3534, 3646
Zero-point energy: 1183 kJ/mol
Entropy at 298.15 K (vibrations below 60 cm^-1 counted as 60): 627.4 J/(mol K)
Rotational constants (GHz): 0.449, 0.183, 0.153

CC(=O)NC/C(O)=C\c1ccncc1, C10H12N2O2

Vibrational wavenumbers, cm⁻¹: 34, 40, 61, 79, 105, 115, 179, 210, 279, 310, 353, 367, 392, 415, 435, 494, 532, 597, 630, 638, 677, 704, 733, 758, 813, 840, 861, 884, 888, 926, 978, 1002, 1005, 1009, 1048, 1065, 1089, 1103, 1104, 1199, 1241, 1264, 1271, 1295, 1325, 1333, 1358, 1396, 1411, 1441, 1477, 1479, 1480, 1494, 1532, 1561, 1590, 1644, 1707, 1740, 3056, 3061, 3148, 3152, 3154, 3165, 3172, 3172, 3190, 3195, 3528, 3660
Zero-point energy: 554 kJ/mol
Entropy at 298.15 K (vibrations below 60 cm^-1 counted as 60): 483.2 J/(mol K)
Rotational constants (GHz): 1.618, 0.331, 0.284

Nc1nc(NC(=O)CO)c(F)c2nc(Br)c(S)nc12, C9H7BrFN5O2S

Vibrational wavenumbers, cm⁻¹: 18, 43, 54, 83, 104, 137, 138, 162, 173, 216, 218, 248, 249, 284, 297, 304, 328, 345, 373, 406, 410, 426, 463, 478, 487, 519, 538, 576, 594, 630, 644, 685, 703, 708, 730, 740, 771, 815, 857, 937, 972, 1030, 1034, 1104, 1133, 1140, 1193, 1242, 1263, 1278, 1292, 1337, 1341, 1413, 1441, 1477, 1485, 1493, 1503, 1539, 1566, 1619, 1654, 1666, 1746, 2703, 3050, 3088, 3593, 3604, 3718, 3738
Zero-point energy: 445 kJ/mol
Entropy at 298.15 K (vibrations below 60 cm^-1 counted as 60): 567.6 J/(mol K)
Rotational constants (GHz): 0.670, 0.119, 0.101

c1ccc(SCc2ncco2)cc1, C10H9NOS

Vibrational wavenumbers, cm⁻¹: 14, 44, 78, 119, 158, 195, 266, 356, 391, 407, 422, 477, 620, 624, 648, 703, 707, 749, 757, 771, 782, 853, 873, 876, 921, 931, 962, 987, 1003, 1014, 1047, 1102, 1108, 1120, 1127, 1164, 1174, 1190, 1213, 1261, 1297, 1309, 1367, 1402, 1452, 1475, 1522, 1564, 1618, 1623, 1636, 3079, 3144, 3176, 3185, 3195, 3208, 3213, 3278, 3309
Zero-point energy: 444 kJ/mol
Entropy at 298.15 K (vibrations below 60 cm^-1 counted as 60): 438.7 J/(mol K)
Rotational constants (GHz): 1.524, 0.425, 0.361